Calculated effects of one substituent (gas phase, 298.15 K, machine-learned potential, ±2 kJ/mol):

Bond dissociation enthalpy:

| substituent | molecule | product | bond dissociation enthalpy (kJ/mol) |
| --- | --- | --- | --- |
| formyl | O=CCSCC(F)(F)F | O=C[CH]SCC(F)(F)F + [H] | 357 |
| 4-chlorophenyl | FC(F)(F)CSCc1ccc(Cl)cc1 | FC(F)(F)CS[CH]c1ccc(Cl)cc1 + [H] | 359 |
| phenyl | FC(F)(F)CSCc1ccccc1 | FC(F)(F)CS[CH]c1ccccc1 + [H] | 360 |
| methylsulfinyl | CS(=O)CSCC(F)(F)F | CS(=O)[CH]SCC(F)(F)F + [H] | 400 |
| acetoxy | CC(=O)OCSCC(F)(F)F | CC(=O)O[CH]SCC(F)(F)F + [H] | 404 |

Deprotonation enthalpy:

| substituent | molecule | product | deprotonation enthalpy (kJ/mol) |
| --- | --- | --- | --- |
| formyl | CN(C)N1CCC(C=O)CC1=O | CN(C)N1CCC(C=O)[CH-]C1=O | 1512 |
| mercapto | CN(C)N1CCC(S)CC1=O | CN(C)N1CCC(S)[CH-]C1=O | 1518 |
| acetyl | CC(=O)C1CCN(N(C)C)C(=O)C1 | CC(=O)C1[CH-]C(=O)N(N(C)C)CC1 | 1522 |
| benzyl | CN(C)N1CCC(Cc2ccccc2)CC1=O | CN(C)N1CCC(Cc2ccccc2)[CH-]C1=O | 1547 |
| ethyl | CCC1CCN(N(C)C)C(=O)C1 | CCC1[CH-]C(=O)N(N(C)C)CC1 | 1557 |

| substituent | molecule | product | deprotonation enthalpy (kJ/mol) |
| --- | --- | --- | --- |
| trifluoromethyl | O=C(NC[N+](=O)[O-])NCC(F)(F)F | O=C([N-]CC(F)(F)F)NC[N+](=O)[O-] | 1410 |
| acetyl | CC(=O)CNC(=O)NC[N+](=O)[O-] | CC(=O)C[N-]C(=O)NC[N+](=O)[O-] | 1426 |
| methoxycarbonyl | COC(=O)CNC(=O)NC[N+](=O)[O-] | COC(=O)C[N-]C(=O)NC[N+](=O)[O-] | 1443 |
| cyclopropyl | O=C(NCC1CC1)NC[N+](=O)[O-] | O=C([N-]CC1CC1)NC[N+](=O)[O-] | 1451 |
| ethyl | CCCNC(=O)NC[N+](=O)[O-] | CCC[N-]C(=O)NC[N+](=O)[O-] | 1457 |